## Dissociation curves (calculated, gas phase, molecules kept rigid in the shapes that they have in contact, zero with the same shapes far apart, machine-learned potential, ±0.4 kJ/mol)

### C=CC=C=CC and formaldehyde (C=O), C···C

distance (Å): energy (kJ/mol)
2.69: -7.1
2.89: -14.0
3.09: -15.6
3.29: -14.7
3.49: -12.9
3.79: -10.0
4.09: -7.6
4.59: -4.7
5.09: -3.0
6.09: -1.4
7.09: -0.7
9.09: -0.3

### OC(O)CS and uracil (O=c1cc[nH]c(=O)[nH]1), H···O

1.51: -22.5
1.71: -47.7
1.91: -53.4
2.11: -50.3
2.31: -43.7
2.61: -33.0
2.91: -23.9
3.41: -13.7
3.91: -8.0
4.91: -3.1
5.91: -1.4
7.91: -0.5

### bromide ([Br-]) and methanol (CO), Br···H

1.90: -39.8
2.10: -57.2
2.30: -61.1
2.50: -58.9
2.70: -54.1
3.00: -45.8
3.30: -38.1
3.80: -28.2
4.30: -21.3
5.30: -13.3
6.30: -9.0
8.30: -5.1

### NCOCO and ammonia (N), H···N

1.52: -14.8
1.72: -32.6
1.92: -36.4
2.12: -34.4
2.32: -30.2
2.62: -23.4
2.92: -17.7
3.42: -11.1
3.92: -7.1
4.92: -3.3
5.92: -1.6
7.92: -0.6

### NC(=O)[C@@H]1CN1 and aniline (Nc1ccccc1), H···N

1.72: -23.5
1.92: -38.5
2.12: -41.9
2.32: -39.9
2.52: -35.6
2.82: -28.2
3.12: -21.6
3.62: -13.5
4.12: -8.4
5.12: -3.5
6.12: -1.5
8.12: -0.4

### O=CC[N+](=O)[O-] and benzonitrile (N#Cc1ccccc1), C···N

2.59: -25.2
2.79: -33.6
2.99: -35.7
3.19: -34.4
3.39: -31.6
3.69: -26.7
3.99: -22.0
4.49: -15.8
4.99: -11.4
5.99: -6.3
6.99: -3.9
8.99: -1.8